**Conformers (computed, gas phase, atoms numbered as in the SMILES, hydrogens last, from a machine-learned potential, ±0.004 eV)**

Cl[C@H]1CCCOCNC1

| conformer | shape | energy above the lowest (eV) |
| --- | --- | --- |
| 1 | differs in other angles | 0.000 |
| 2 | differs in other angles | 0.042 |
| 3 | differs in other angles | 0.135 |
| 4 | differs in other angles | 0.158 |
| 5 | differs in other angles | 0.348 |

Cl[C@H]1CCCS1

| conformer | shape | energy above the lowest (eV) |
| --- | --- | --- |
| 1 | differs in other angles | 0.000 |
| 2 | differs in other angles | 0.072 |